Computed enthalpies of homolysis (isolated molecules, 298.15 K, ±1.8 kJ/mol)

**O=CCOCC(F)(F)F**

| bond | radicals formed | enthalpy of homolysis (kJ/mol) |
| --- | --- | --- |
| C-O | [CH2]C=O + [O]CC(F)(F)F | 323 |
| C-C | formyl radical ([CH]=O) + [CH2]OCC(F)(F)F | 331 |
| C-O | [O]CC=O + [CH2]C(F)(F)F | 356 |
| C-H | O=C[CH]OCC(F)(F)F + hydrogen atom ([H]) | 356 |
| C-H | O=[C]COCC(F)(F)F + hydrogen atom ([H]) | 373 |
| C-C | [CH2]OCC=O + F[C](F)F | 395 |
| C-H | O=CCO[CH]C(F)(F)F + hydrogen atom ([H]) | 407 |
| C-F | O=CCOC[C](F)F + fluorine atom ([F]) | 532 |

**O=CCOCF**

| bond | radicals formed | enthalpy of homolysis (kJ/mol) |
| --- | --- | --- |
| C-O | [CH2]C=O + [O]CF | 312 |
| C-C | formyl radical ([CH]=O) + [CH2]OCF | 333 |
| C-H | O=C[CH]OCF + hydrogen atom ([H]) | 364 |
| C-H | O=[C]COCF + hydrogen atom ([H]) | 373 |
| C-O | [O]CC=O + [CH2]F | 392 |
| C-H | O=CCO[CH]F + hydrogen atom ([H]) | 417 |
| C-F | [CH2]OCC=O + fluorine atom ([F]) | 484 |

**O=CCOCO**

| bond | radicals formed | enthalpy of homolysis (kJ/mol) |
| --- | --- | --- |
| C-O | [CH2]C=O + [O]CO | 320 |
| C-C | formyl radical ([CH]=O) + [CH2]OCO | 334 |
| C-H | O=C[CH]OCO + hydrogen atom ([H]) | 334 |
| C-H | O=[C]COCO + hydrogen atom ([H]) | 374 |
| C-O | [O]CC=O + [CH2]O | 378 |
| C-H | O=CCO[CH]O + hydrogen atom ([H]) | 401 |
| C-O | [CH2]OCC=O + hydroxyl radical ([OH]) | 413 |
| O-H | [O]COCC=O + hydrogen atom ([H]) | 440 |

**O=[N+]([O-])COCBr**

| bond | radicals formed | enthalpy of homolysis (kJ/mol) |
| --- | --- | --- |
| C-N | O=[N+][O-] + [CH2]OCBr | 245 |
| C-Br | [CH2]OC[N+](=O)[O-] + bromine atom ([Br]) | 292 |
| C-O | [CH2][N+](=O)[O-] + [O]CBr | 356 |
| C-O | [O]C[N+](=O)[O-] + [CH2]Br | 363 |
| C-H | O=[N+]([O-])[CH]OCBr + hydrogen atom ([H]) | 404 |
| C-H | O=[N+]([O-])CO[CH]Br + hydrogen atom ([H]) | 414 |